Geometry of N#CC[C@@H](Cl)Cc1ccc(N)cc1, C10H11ClN2, computed (isolated molecules, Å, at the energy minimum)

Rotational constants (GHz): 1.448, 0.366, 0.314

24
N#CC[C@@H](Cl)Cc1ccc(N)cc1
N -2.417 -2.223 -2.277
C -1.639 -2.384 -1.437
C -0.648 -2.542 -0.374
C 0.766 -2.207 -0.840
Cl 1.311 -3.442 -2.018
C 0.898 -0.820 -1.459
C 0.515 0.255 -0.479
C -0.742 0.857 -0.516
C -1.109 1.815 0.419
C -0.220 2.203 1.424
N -0.605 3.123 2.399
C 1.041 1.605 1.467
C 1.397 0.648 0.528
H -0.916 -1.868 0.441
H -0.685 -3.563 -0.002
H 1.432 -2.301 0.015
H 1.931 -0.694 -1.784
H 0.267 -0.772 -2.347
H -1.447 0.574 -1.288
H -2.091 2.267 0.371
H 0.159 3.612 2.834
H -1.330 3.757 2.109
H 1.744 1.895 2.238
H 2.385 0.207 0.575